Calculated conformers (gas phase, atoms numbered as in the SMILES, hydrogens last, ±0.1 kcal/mol)

**CN(c1ccccc1)c1coc2c1CCC2**

conformer: shape | ΔE (kcal/mol)
1: C1-N2-C3-C4 116°; C1-N2-C9-C10 -3° | 0.00
2: C1-N2-C3-C4 168°; C1-N2-C9-C10 126° | 1.09
3: C1-N2-C3-C4 8°; C1-N2-C9-C10 -126° | 1.23
4: C1-N2-C3-C4 -150°; C1-N2-C9-C10 26° | 1.67

**CN(c1ccccc1)c1nccc(C(=O)Oc2cccs2)n1**

1: C1-N2-C3-C4 136°; C1-N2-C9-N10 -6°; C12-C13-C14-O15 4°; C13-C14-O16-C17 180°; C14-O16-C17-C18 -3° | 0.00
2: C1-N2-C3-C4 45°; C1-N2-C9-N10 -174°; C12-C13-C14-O15 0°; C13-C14-O16-C17 180°; C14-O16-C17-C18 0° | 0.45
3: C1-N2-C3-C4 43°; C1-N2-C9-N10 -174°; C12-C13-C14-O15 -177°; C13-C14-O16-C17 179°; C14-O16-C17-C18 15° | 1.41

**CN(c1ccccc1)c1ncnc2c1SCCC2**

1: C1-N2-C3-C4 -108°; C1-N2-C9-N10 8° | 0.00
2: C1-N2-C3-C4 71°; C1-N2-C9-N10 11° | 0.96